Effects of one substituent (calculated, gas phase, 298.15 K, from a machine-learned potential, ±0.03 eV)

Hydrolysis of the C(=O)-N bond with O:

substituent: molecule; product; reaction enthalpy (eV)
chloro: O=C(NC(Cl)CO)c1ccccc1; NC(Cl)CO + O=C(O)c1ccccc1; 0.069
acetoxy: CC(=O)OC(CO)NC(=O)c1ccccc1; CC(=O)OC(N)CO + O=C(O)c1ccccc1; 0.104
bromo: O=C(NC(Br)CO)c1ccccc1; NC(Br)CO + O=C(O)c1ccccc1; 0.106
trifluoromethyl: O=C(NC(CO)C(F)(F)F)c1ccccc1; NC(CO)C(F)(F)F + O=C(O)c1ccccc1; 0.111
phenyl: O=C(NC(CO)c1ccccc1)c1ccccc1; NC(CO)c1ccccc1 + O=C(O)c1ccccc1; 0.207
methylthio: CSC(CO)NC(=O)c1ccccc1; CSC(N)CO + O=C(O)c1ccccc1; 0.208
methoxycarbonyl: COC(=O)C(CO)NC(=O)c1ccccc1; COC(=O)C(N)CO + O=C(O)c1ccccc1; 0.214
formyl: O=CC(CO)NC(=O)c1ccccc1; NC(C=O)CO + O=C(O)c1ccccc1; 0.237
acetyl: CC(=O)C(CO)NC(=O)c1ccccc1; CC(=O)C(N)CO + O=C(O)c1ccccc1; 0.241
methylsulfonyl: CS(=O)(=O)C(CO)NC(=O)c1ccccc1; CS(=O)(=O)C(N)CO + O=C(O)c1ccccc1; 0.257
hydroxy: O=C(NC(O)CO)c1ccccc1; NC(O)CO + O=C(O)c1ccccc1; 0.294
carboxy: O=C(NC(CO)C(=O)O)c1ccccc1; NC(CO)C(=O)O + O=C(O)c1ccccc1; 0.316

Hydrolysis of the C(=O)-O bond with O:

substituent: molecule; product; reaction enthalpy (eV)
fluoromethyl: CC(CN(C)C)OC(=O)CCF; CC(O)CN(C)C + O=C(O)CCF; 0.050
H: CC(=O)OC(C)CN(C)C; CC(=O)O + CC(O)CN(C)C; 0.069
dihydroxyboryl: CC(CN(C)C)OC(=O)CB(O)O; CC(O)CN(C)C + O=C(O)CB(O)O; 0.097
4-methylphenyl: Cc1ccc(CC(=O)OC(C)CN(C)C)cc1; CC(O)CN(C)C + Cc1ccc(CC(=O)O)cc1; 0.112
formyl: CC(CN(C)C)OC(=O)CC=O; CC(O)CN(C)C + O=CCC(=O)O; 0.119
methylsulfonyl: CC(CN(C)C)OC(=O)CS(C)(=O)=O; CC(O)CN(C)C + CS(=O)(=O)CC(=O)O; 0.175
4-chlorophenyl: CC(CN(C)C)OC(=O)Cc1ccc(Cl)cc1; CC(O)CN(C)C + O=C(O)Cc1ccc(Cl)cc1; 0.183

Proton affinity:

substituent: molecule; product; proton affinity (eV)
trifluoromethyl: N#CCC(=O)CC(F)(F)F; N#CCC(=[OH+])CC(F)(F)F; 7.619
fluoro: N#CCC(=O)CF; N#CCC(=[OH+])CF; 7.689
bromo: N#CCC(=O)CBr; N#CCC(=[OH+])CBr; 7.792
4-(trifluoromethyl)phenyl: N#CCC(=O)Cc1ccc(C(F)(F)F)cc1; N#CCC(=[OH+])Cc1ccc(C(F)(F)F)cc1; 7.997
mercapto: N#CCC(=O)CS; N#CCC(=[OH+])CS; 8.017
ethynyl: C#CCC(=O)CC#N; C#CCC(=[OH+])CC#N; 8.031
methyl: CCC(=O)CC#N; CCC(=[OH+])CC#N; 8.040
formyl: N#CCC(=O)CC=O; N#CCC(=[OH+])CC=O; 8.199
methoxy: COCC(=O)CC#N; COCC(=[OH+])CC#N; 8.245
allyl: C=CCCC(=O)CC#N; C=CCCC(=[OH+])CC#N; 8.323
4-methylphenyl: Cc1ccc(CC(=O)CC#N)cc1; Cc1ccc(CC(=[OH+])CC#N)cc1; 8.370
hydroxymethyl: N#CCC(=O)CCO; N#CCC(=[OH+])CCO; 8.438